# Conformers (calculated, isolated molecules, atoms numbered as in the SMILES, hydrogens last, machine-learned potential, ±0.1 kcal/mol)

## CN(C)CN[C@H](C(=O)c1nc2c(NN)ncnc2o1)c1cnno1

conformer: shape | ΔE (kcal/mol)
- 1: C1-N2-C4-N5 -150°; N2-C4-N5-C6 50°; C4-N5-C6-C7 -66°; N5-C6-C7-O8 -61°; C6-C7-C9-N10 9° | 0.00
- 2: C1-N2-C4-N5 -150°; N2-C4-N5-C6 49°; C4-N5-C6-C7 -72°; N5-C6-C7-O8 -56°; C6-C7-C9-N10 179° | 1.16
- 3: C1-N2-C4-N5 83°; N2-C4-N5-C6 48°; C4-N5-C6-C7 -68°; N5-C6-C7-O8 -59°; C6-C7-C9-N10 -177° | 2.51
- 4: C1-N2-C4-N5 148°; N2-C4-N5-C6 -68°; C4-N5-C6-C7 50°; N5-C6-C7-O8 -121°; C6-C7-C9-N10 -175° | 5.30
- 5: C1-N2-C4-N5 -69°; N2-C4-N5-C6 -70°; C4-N5-C6-C7 -62°; N5-C6-C7-O8 135°; C6-C7-C9-N10 2°; hydrogen bond N5-H···N10 2.29 Å | 5.46

## C(=N/[C@H]1CCC[C@H]2CC[C@@H]21)/N1CN[C@H]2CCC[C@@H]21

- 1: C1-N2-C3-C4 123°; N2-C1-N11-C12 47°; N2 on C3 equatorial; C8 on C7 equatorial; C9 on C10 equatorial | 0.00
- 2: C1-N2-C3-C4 107°; N2-C1-N11-C12 -179°; N2 on C3 equatorial; C8 on C7 equatorial; C9 on C10 equatorial | 0.77
- 3: C1-N2-C3-C4 75°; N2-C1-N11-C12 39°; N2 on C3 equatorial; C8 on C7 equatorial; C9 on C10 equatorial | 1.23
- 4: C1-N2-C3-C4 113°; N2-C1-N11-C12 -31°; N2 on C3 equatorial; C8 on C7 equatorial; C9 on C10 equatorial | 2.96

## C(=N\[C@H]1CCC[C@H]2CC[C@H]21)/N1CN[C@H]2CCC[C@H]21

- 1: C1-N2-C3-C4 126°; N2-C1-N11-C12 152° | 0.00
- 2: C1-N2-C3-C4 117°; N2-C1-N11-C12 -12° | 0.47
- 3: C1-N2-C3-C4 121°; N2-C1-N11-C12 6° | 0.83
- 4: C1-N2-C3-C4 121°; N2-C1-N11-C12 173° | 0.94

## O=[N+]([O-])CCCO

- 1: O1-N2-C4-C5 -138°; N2-C4-C5-C6 65°; C4-C5-C6-O7 61°; C5-C6-O7-H14 -172° | 0.00
- 2: O1-N2-C4-C5 -156°; N2-C4-C5-C6 77°; C4-C5-C6-O7 -50°; C5-C6-O7-H14 -56° | 0.71
- 3: O1-N2-C4-C5 -89°; N2-C4-C5-C6 -176°; C4-C5-C6-O7 -59°; C5-C6-O7-H14 -179° | 0.81
- 4: O1-N2-C4-C5 157°; N2-C4-C5-C6 -69°; C4-C5-C6-O7 -59°; C5-C6-O7-H14 -76° | 0.93
- 5: O1-N2-C4-C5 -86°; N2-C4-C5-C6 178°; C4-C5-C6-O7 -58°; C5-C6-O7-H14 -70° | 1.06

## CC(C)(S[C@H]1CCNCCCN1)c1cnnc(O)c1

- 1: C1-C2-S4-C5 -49°; C2-S4-C5-C6 -178°; C1-C2-C13-C14 177°; N16-C17-O18-H40 1° | 0.00
- 2: C1-C2-S4-C5 176°; C2-S4-C5-C6 106°; C1-C2-C13-C14 -59°; N16-C17-O18-H40 0° | 0.85
- 3: C1-C2-S4-C5 -164°; C2-S4-C5-C6 165°; C1-C2-C13-C14 55°; N16-C17-O18-H40 0° | 0.99
- 4: C1-C2-S4-C5 -167°; C2-S4-C5-C6 -176°; C1-C2-C13-C14 113°; N16-C17-O18-H40 -1° | 1.01
- 5: C1-C2-S4-C5 -46°; C2-S4-C5-C6 175°; C1-C2-C13-C14 4°; N16-C17-O18-H40 0° | 1.87

## CN[C@H]1c2[nH]c(Br)nc2[C@H](C)C[C@@]1(F)C(N)=O

- 1: C1-N2-C3-C4 -58°; C12-C13-C15-N16 -130°; C13-C15-N16-H30 176° | 0.00
- 2: C1-N2-C3-C4 85°; C12-C13-C15-N16 -100°; C13-C15-N16-H30 -15° | 0.33
- 3: C1-N2-C3-C4 -63°; C12-C13-C15-N16 -118°; C13-C15-N16-H30 174° | 0.63
- 4: C1-N2-C3-C4 153°; C12-C13-C15-N16 -127°; C13-C15-N16-H30 8° | 0.82